Computed enthalpies of isomers of C9H16O2 (isolated molecules, 298.15 K, ±0.9 kJ/mol)

isomer: enthalpy above the lowest of these (kJ/mol)
CO[C@@H]1CC[C@H](C(C)C)C1=O: 0.0
CO[C@@H]1CC[C@@H](C(C)C)C1=O: 2.1